## Vibrations of CC(C)(C)[C@@H]1CC[C@@H]2CCCC[C@@H]21, C13H24 (calculated, isolated molecules, harmonic)

Frequencies (harmonic, cm-1): 59, 86, 118, 158, 187, 216, 247, 258, 278, 293, 303, 313, 342, 371, 381, 415, 465, 470, 535, 589, 607, 636, 781, 791, 815, 842, 854, 873, 914, 920, 945, 949, 956, 959, 987, 999, 1024, 1039, 1047, 1054, 1068, 1070, 1097, 1117, 1139, 1163, 1197, 1206, 1238, 1248, 1256, 1276, 1286, 1287, 1300, 1308, 1318, 1340, 1354, 1357, 1371, 1378, 1389, 1390, 1398, 1403, 1404, 1417, 1431, 1484, 1487, 1491, 1492, 1493, 1496, 1498, 1507, 1512, 1516, 1521, 1526, 2977, 3009, 3012, 3018, 3021, 3023, 3024, 3026, 3035, 3039, 3050, 3060, 3063, 3070, 3076, 3082, 3087, 3093, 3098, 3101, 3105, 3107, 3111, 3144
Zero-point energy: 218.4 kcal/mol
Entropy at 298.15 K (vibrations below 60 cm^-1 counted as 60): 464.4 J/(mol K)
Rotational constants (GHz): 1.456, 0.543, 0.475